Calculated reaction energies (gas phase, 298.15 K, machine-learned potential, ±3 kJ/mol)

| reaction | reaction enthalpy (kJ/mol) | ΔG (kJ/mol) |
| --- | --- | --- |
| OCc1cnc(Cc2ccccc2)nc1 + methane (C) = methanol (CO) + Cc1cnc(Cc2ccccc2)nc1 | 16 | 6 |
| OCc1cnc(Cc2ccccc2)nc1 + methane (C) = toluene (Cc1ccccc1) + Cc1ncc(CO)cn1 | 11 | -6 |
| OCc1cnc(Cl)nc1 = O=Cc1cnc(Cl)nc1 + hydrogen ([H][H]) | 67 | 32 |
| OCc1cnc(Cl)nc1 + chlorine (ClCl) = OC(Cl)c1cnc(Cl)nc1 + hydrogen chloride (Cl) | -134 | -131 |
| OCc1cnc(O)nc1 + chlorine (ClCl) = OCc1cnc(O)nc1Cl + hydrogen chloride (Cl) | -131 | -128 |
| OCc1cnc(O)nc1 = O=Cc1cnc(O)nc1 + hydrogen ([H][H]) | 61 | 27 |